**Binding of pairs of molecules, computed (gas phase, best geometry found, against the relaxed molecules far apart, machine-learned potential, ±0.4 kJ/mol)**

pair: energy gained on contact (kJ/mol)
O (water) with Clc1ccccc1 (chlorobenzene): 13.8
NC(N)=[NH2+] (guanidinium) with N (ammonia): 73.1
NCCC(N)=O with O=c1cc[nH]c(=O)[nH]1 (uracil): 50.2
CBr (bromomethane) with Cc1ccccc1 (toluene): 17.3
CCCOC=O with C#C (acetylene): 16.1
COCC1C=C1 with CC(N)=O (acetamide): 28.8
C=C[C@@H](Br)C=O with Fc1ccccc1 (fluorobenzene): 22.1
C[C@@H](Cl)CO with O (water): 28.6

15
O and Clc1ccccc1, energy gained on contact 13.8 kJ/mol
O 1.711 2.652 -1.978
H 0.904 2.879 -1.508
H 1.675 3.160 -2.788
Cl -0.919 2.256 0.152
C -0.592 0.559 0.358
C -1.457 -0.192 1.142
C -1.202 -1.548 1.310
C -0.098 -2.135 0.703
C 0.756 -1.363 -0.077
C 0.516 -0.004 -0.259
H -2.309 0.279 1.610
H -1.870 -2.143 1.916
H 0.096 -3.189 0.836
H 1.616 -1.814 -0.550
H 1.171 0.601 -0.868

14
NC(N)=[NH2+] and N, energy gained on contact 73.1 kJ/mol
N 0.357 -2.421 -0.226
C 0.243 -1.117 0.016
N 0.817 -0.596 1.098
N -0.430 -0.326 -0.796
H -0.062 -2.834 -1.038
H 0.864 -3.023 0.396
H 0.726 0.385 1.284
H 1.345 -1.160 1.736
H -0.504 0.681 -0.584
H -0.883 -0.702 -1.609
N -0.573 2.483 -0.096
H -1.007 2.905 -0.910
H -1.177 2.720 0.683
H 0.285 3.004 0.045